## Bond lengths and angles, calculated (isolated molecules, atoms numbered as in the SMILES, hydrogens last)

### OB(O)c1cncnc1F

{"bond": "O1-B2", "length_angstrom": 1.366}
{"bond": "B2-O3", "length_angstrom": 1.358}
{"bond": "B2-C4", "length_angstrom": 1.564}
{"bond": "C4:C5", "length_angstrom": 1.395}
{"bond": "C5:N6", "length_angstrom": 1.337}
{"bond": "N6:C7", "length_angstrom": 1.327}
{"bond": "C7:N8", "length_angstrom": 1.336}
{"bond": "N8:C9", "length_angstrom": 1.311}
{"bond": "C9-F10", "length_angstrom": 1.323}
{"bond": "C9:C4", "length_angstrom": 1.395}

{"angle": "O1-B2-O3", "value_degrees": 124.9}
{"angle": "O1-B2-C4", "value_degrees": 115.6}
{"angle": "O3-B2-C4", "value_degrees": 119.5}
{"angle": "B2-C4-C5", "value_degrees": 120.7}
{"angle": "B2-C4-C9", "value_degrees": 126.3}
{"angle": "C5-C4-C9", "value_degrees": 113.0}
{"angle": "C4-C5-N6", "value_degrees": 124.2}
{"angle": "C5-N6-C7", "value_degrees": 115.2}
{"angle": "N6-C7-N8", "value_degrees": 127.0}
{"angle": "C7-N8-C9", "value_degrees": 115.2}
{"angle": "N8-C9-F10", "value_degrees": 115.2}
{"angle": "N8-C9-C4", "value_degrees": 125.3}
{"angle": "F10-C9-C4", "value_degrees": 119.5}

### C[C@@H](CCO)Cc1ccccc1

{"bond": "C1-C2", "length_angstrom": 1.523}
{"bond": "C2-C3", "length_angstrom": 1.528}
{"bond": "C3-C4", "length_angstrom": 1.514}
{"bond": "C4-O5", "length_angstrom": 1.424}
{"bond": "C2-C6", "length_angstrom": 1.534}
{"bond": "C6-C7", "length_angstrom": 1.504}
{"bond": "C7:C8", "length_angstrom": 1.397}
{"bond": "C8:C9", "length_angstrom": 1.389}
{"bond": "C9:C10", "length_angstrom": 1.392}
{"bond": "C10:C11", "length_angstrom": 1.389}
{"bond": "C11:C12", "length_angstrom": 1.392}
{"bond": "C12:C7", "length_angstrom": 1.393}

{"angle": "C1-C2-C3", "value_degrees": 109.7}
{"angle": "C1-C2-C6", "value_degrees": 111.2}
{"angle": "C3-C2-C6", "value_degrees": 111.7}
{"angle": "C2-C3-C4", "value_degrees": 115.0}
{"angle": "C3-C4-O5", "value_degrees": 108.1}
{"angle": "C2-C6-C7", "value_degrees": 112.9}
{"angle": "C6-C7-C8", "value_degrees": 120.0}
{"angle": "C6-C7-C12", "value_degrees": 121.6}
{"angle": "C8-C7-C12", "value_degrees": 118.4}
{"angle": "C7-C8-C9", "value_degrees": 120.9}
{"angle": "C8-C9-C10", "value_degrees": 120.1}
{"angle": "C9-C10-C11", "value_degrees": 119.5}
{"angle": "C10-C11-C12", "value_degrees": 120.1}
{"angle": "C11-C12-C7", "value_degrees": 120.9}

### O=C(Br)CC(=O)c1ccccc1

{"bond": "O1=C2", "length_angstrom": 1.183}
{"bond": "C2-Br3", "length_angstrom": 1.954}
{"bond": "C2-C4", "length_angstrom": 1.506}
{"bond": "C4-C5", "length_angstrom": 1.528}
{"bond": "C5=O6", "length_angstrom": 1.211}
{"bond": "C5-C7", "length_angstrom": 1.487}
{"bond": "C7:C8", "length_angstrom": 1.397}
{"bond": "C8:C9", "length_angstrom": 1.385}
{"bond": "C9:C10", "length_angstrom": 1.394}
{"bond": "C10:C11", "length_angstrom": 1.389}
{"bond": "C11:C12", "length_angstrom": 1.390}
{"bond": "C12:C7", "length_angstrom": 1.396}

{"angle": "O1-C2-Br3", "value_degrees": 120.7}
{"angle": "O1-C2-C4", "value_degrees": 127.1}
{"angle": "Br3-C2-C4", "value_degrees": 112.2}
{"angle": "C2-C4-C5", "value_degrees": 114.0}
{"angle": "C4-C5-O6", "value_degrees": 119.5}
{"angle": "C4-C5-C7", "value_degrees": 118.5}
{"angle": "O6-C5-C7", "value_degrees": 122.0}
{"angle": "C5-C7-C8", "value_degrees": 118.1}
{"angle": "C5-C7-C12", "value_degrees": 122.2}
{"angle": "C8-C7-C12", "value_degrees": 119.7}
{"angle": "C7-C8-C9", "value_degrees": 120.1}
{"angle": "C8-C9-C10", "value_degrees": 120.0}
{"angle": "C9-C10-C11", "value_degrees": 120.1}
{"angle": "C10-C11-C12", "value_degrees": 120.0}

### N[C@@H](NC(=O)c1cc(C=O)cnn1)c1nnon1

{"bond": "N1-C2", "length_angstrom": 1.442}
{"bond": "C2-N3", "length_angstrom": 1.457}
{"bond": "N3-C4", "length_angstrom": 1.347}
{"bond": "C4=O5", "length_angstrom": 1.221}
{"bond": "C4-C6", "length_angstrom": 1.502}
{"bond": "C6:C7", "length_angstrom": 1.395}
{"bond": "C7:C8", "length_angstrom": 1.375}
{"bond": "C8-C9", "length_angstrom": 1.486}
{"bond": "C9=O10", "length_angstrom": 1.206}
{"bond": "C8:C11", "length_angstrom": 1.400}
{"bond": "C11:N12", "length_angstrom": 1.327}
{"bond": "N12:N13", "length_angstrom": 1.335}
{"bond": "C2-C14", "length_angstrom": 1.491}
{"bond": "C14:N15", "length_angstrom": 1.380}
{"bond": "N15:N16", "length_angstrom": 1.255}
{"bond": "N16:O17", "length_angstrom": 1.388}
{"bond": "O17:N18", "length_angstrom": 1.356}
{"bond": "N13:C6", "length_angstrom": 1.327}
{"bond": "N18:C14", "length_angstrom": 1.296}

{"angle": "N1-C2-N3", "value_degrees": 115.8}
{"angle": "N1-C2-C14", "value_degrees": 109.1}
{"angle": "N3-C2-C14", "value_degrees": 108.0}
{"angle": "C2-N3-C4", "value_degrees": 119.2}
{"angle": "N3-C4-O5", "value_degrees": 124.0}
{"angle": "N3-C4-C6", "value_degrees": 115.1}
{"angle": "O5-C4-C6", "value_degrees": 121.0}
{"angle": "C4-C6-C7", "value_degrees": 119.4}
{"angle": "C4-C6-N13", "value_degrees": 117.0}
{"angle": "C7-C6-N13", "value_degrees": 123.6}
{"angle": "C6-C7-C8", "value_degrees": 116.4}
{"angle": "C7-C8-C9", "value_degrees": 121.5}
{"angle": "C7-C8-C11", "value_degrees": 117.4}
{"angle": "C9-C8-C11", "value_degrees": 121.1}